**Geometry (computed, isolated molecules, Å, at the energy minimum)**

25
C8H14O2S
H 1.886 -0.313 1.490
H -0.463 -1.354 -0.689
H 1.490 -1.497 0.247
C 1.977 -0.541 0.429
O -2.269 -0.509 -0.170
C -3.692 -1.086 1.602
H -3.929 -0.050 1.837
H 2.038 2.130 0.965
C 2.100 1.890 -0.094
H 1.081 1.043 -2.527
H 1.145 -0.692 -2.182
H -1.123 -0.109 -1.762
H 3.035 -0.640 0.182
C -2.313 -1.138 1.026
S -0.743 1.730 0.987
H 3.150 1.782 -0.368
C 1.550 0.280 -1.905
H 1.679 2.727 -0.651
H -3.732 -1.690 2.501
C 1.368 0.593 -0.414
H -4.418 -1.438 0.872
C -0.110 0.662 -0.052
O -1.352 -1.655 1.532
H 2.615 0.267 -2.136
C -0.970 -0.391 -0.721
SMILES: CC(=O)OCC(=S)C(C)(C)C

20
C6H10O3S
O -1.536 -0.879 -0.468
H 1.830 -2.284 0.866
C -0.497 1.300 0.765
H -2.253 -0.595 -2.905
C 0.967 1.035 1.015
C 1.422 -1.399 1.364
H -1.084 0.555 1.302
C -1.672 0.260 -2.578
H 1.078 -0.440 -0.537
H -0.481 -1.652 1.036
H -2.210 1.187 -2.762
H 2.013 -1.206 2.258
H -0.755 2.300 1.093
C 1.561 -0.204 0.412
O 0.101 -1.620 1.804
H 2.621 -0.040 0.225
C -1.356 0.121 -1.121
S 1.804 2.005 2.007
H -0.738 0.303 -3.136
O -0.817 1.251 -0.639
SMILES: CC(=O)OCC(=S)CCO

17
C5H8O3S
O 0.732 1.083 0.587
H -0.461 2.628 2.243
O -0.937 -0.354 1.009
H -0.914 -2.164 0.143
H 1.171 -1.807 -2.472
H -1.260 1.227 3.009
H -1.999 1.993 1.611
C 1.092 -0.819 -2.012
C -0.296 -1.270 0.113
H 0.706 -1.492 0.472
C -0.245 -0.741 -1.306
C -1.047 1.733 2.070
H 2.039 0.096 -0.609
C -0.304 0.817 1.152
O 2.199 -0.683 -1.155
S -1.568 -0.168 -2.041
H 1.091 -0.080 -2.815
SMILES: CC(=O)OCC(=S)CO

18
C5H8O3S2
C 2.559 -1.944 -0.074
O 0.330 -1.353 -0.776
C 0.613 1.141 -0.094
C -2.823 0.361 -0.099
H 0.177 1.074 -1.091
O 1.685 0.229 0.065
C -0.470 0.945 0.929
C 1.394 -1.038 -0.312
S -1.986 1.847 0.498
H -3.003 -0.300 0.745
H 3.421 -1.588 -0.634
H -2.200 -0.118 -0.851
H -3.759 0.709 -0.529
O -1.691 2.678 -0.690
H 2.302 -2.951 -0.381
H 2.818 -1.925 0.983
S -0.399 0.094 2.291
H 1.032 2.140 0.019
SMILES: CC(=O)OCC(=S)[S@](C)=O

15
C4H5NO4S
H 3.005 0.233 1.815
H 2.222 -1.350 1.588
C -1.601 -0.179 -0.117
O 0.765 -0.532 -0.445
C -0.409 0.002 -1.019
O -2.740 0.742 -1.914
O 0.885 1.312 0.836
C 1.329 0.242 0.520
S -1.689 -0.922 1.286
H -0.293 1.061 -1.246
O -3.817 0.603 -0.031
H 3.228 -0.692 0.305
H -0.576 -0.539 -1.947
C 2.533 -0.429 1.099
N -2.840 0.446 -0.729
SMILES: CC(=O)OCC(=S)[N+](=O)[O-]

25
C10H11NO2S
C -2.104 2.926 -0.246
H -1.151 -4.540 0.494
H -0.964 -1.787 -1.832
H 0.257 0.275 -1.405
O -0.396 2.583 -1.907
H 0.536 -3.450 1.824
H -2.495 2.043 0.257
S 3.184 0.911 1.709
C 1.125 -0.387 0.462
H -2.067 3.732 0.483
H 2.087 2.916 0.302
H 1.584 1.957 -1.108
C 1.184 -1.468 1.354
C -0.725 2.627 -0.749
H -2.743 3.194 -1.080
H 1.793 -1.373 2.242
C -0.309 -2.764 -0.032
C -0.372 -1.695 -0.931
N -0.966 -3.951 -0.299
C 0.480 -2.631 1.118
C 1.477 2.082 -0.030
C 1.892 0.833 0.711
H -1.740 -3.893 -0.937
O 0.109 2.386 0.282
C 0.324 -0.525 -0.681
SMILES: CC(=O)OCC(=S)c1ccc(N)cc1